Enthalpies of isomers, calculated (isolated molecules, 298.15 K)

C10H17BrN2OS3 (±1.1 kJ/mol):

{"isomer": "C=C(/C=N/O)[C@@H]1SC[C@@](N)(Br)[C@@H](SC)[C@@H]1SC", "enthalpy_above_the_lowest_of_these_kj_per_mol": 19.7}
{"isomer": "C=C(/C=N/O)[C@@H]1SC[C@](N)(Br)[C@@H](SC)[C@H]1SC", "enthalpy_above_the_lowest_of_these_kj_per_mol": 18.7}
{"isomer": "C=C(/C=N/O)[C@@H]1SC[C@](N)(Br)[C@@H](SC)[C@@H]1SC", "enthalpy_above_the_lowest_of_these_kj_per_mol": 10.1}
{"isomer": "C=C(/C=N/O)[C@@H]1SC[C@@](N)(Br)[C@H](SC)[C@@H]1SC", "enthalpy_above_the_lowest_of_these_kj_per_mol": 0.0}

C8H16N4O4S (±3 kJ/mol):

{"isomer": "CC(C)(CS(N)(=O)=O)c1onnc1NCCO", "enthalpy_above_the_lowest_of_these_kj_per_mol": 47.7}
{"isomer": "CN[C@@](C)(COc1cn[nH]c1O)CS(N)(=O)=O", "enthalpy_above_the_lowest_of_these_kj_per_mol": 0.0}

C3H2F3N3 (±0.8 kJ/mol):

{"isomer": "[N-]=[N+]=N/C=C\\C(F)(F)F", "enthalpy_above_the_lowest_of_these_kj_per_mol": 12.7}
{"isomer": "[N-]=[N+]=N/C=C/C(F)(F)F", "enthalpy_above_the_lowest_of_these_kj_per_mol": 0.0}

C15H27N (±1.1 kJ/mol):

{"isomer": "CC(C)N1CC[C@@H](CCCC2CC2)[C@H]2C[C@@H]21", "enthalpy_above_the_lowest_of_these_kj_per_mol": 117.5}
{"isomer": "CC(C)N1CC[C@@H](CCCC2CC2)[C@@H]2C[C@H]21", "enthalpy_above_the_lowest_of_these_kj_per_mol": 117.0}
{"isomer": "CC(C)N1CC[C@@H](CCCC2CC2)[C@@H]2C[C@@H]21", "enthalpy_above_the_lowest_of_these_kj_per_mol": 2.5}
{"isomer": "CC(C)N1CC[C@@H](CCCC2CC2)[C@H]2C[C@H]21", "enthalpy_above_the_lowest_of_these_kj_per_mol": 0.0}

C15H20ClNS (±1.2 kJ/mol):

{"isomer": "Sc1ccc(CC[C@@]23CC[C@H]2CCCN3)c(Cl)c1", "enthalpy_above_the_lowest_of_these_kj_per_mol": 48.1}
{"isomer": "Sc1ccc(CC[C@@]23CC[C@@H]2CCCN3)c(Cl)c1", "enthalpy_above_the_lowest_of_these_kj_per_mol": 0.0}

C8H13ClF2N2 (±1 kJ/mol):

{"isomer": "FC(F)[C@@]1(Cl)C[C@H]1CN1CCNC1", "enthalpy_above_the_lowest_of_these_kj_per_mol": 5.8}
{"isomer": "FC(F)[C@@]1(Cl)C[C@@H]1CN1CCNC1", "enthalpy_above_the_lowest_of_these_kj_per_mol": 0.0}

C17H14O (±1.2 kJ/mol):

{"isomer": "C#C/C=C\\c1cccc(-c2ccc(OC)cc2)c1", "enthalpy_above_the_lowest_of_these_kj_per_mol": 1.7}
{"isomer": "C#C/C=C/c1cccc(-c2ccc(OC)cc2)c1", "enthalpy_above_the_lowest_of_these_kj_per_mol": 0.0}

C6H12O2S2 (±0.8 kJ/mol):

{"isomer": "C[S@](=O)[C@@H]1CC[C@@H]1[S@@](C)=O", "enthalpy_above_the_lowest_of_these_kj_per_mol": 21.2}
{"isomer": "C[S@@](=O)[C@@H]1CC[C@@H]1[S@@](C)=O", "enthalpy_above_the_lowest_of_these_kj_per_mol": 16.0}
{"isomer": "C[S@@](=O)[C@H]1CC[C@@H]1[S@@](C)=O", "enthalpy_above_the_lowest_of_these_kj_per_mol": 0.5}
{"isomer": "C[S@@](=O)[C@@H]1CC[C@H]1[S@@](C)=O", "enthalpy_above_the_lowest_of_these_kj_per_mol": 0.0}